Isomers (computed, gas phase, 298.15 K, ±0.3 kcal/mol)

**C9H8ClNO**

isomer: ΔH relative to the lowest isomer listed (kcal/mol)
Cl/C=C\C=N\Oc1ccccc1: 53.3
N#CCOCc1ccc(Cl)cc1: 18.5
O=C(/C=C/Cl)Cc1ccncc1: 17.6
O=CC/N=C/c1ccc(Cl)cc1: 17.1
O=C(/C=C/c1ccncc1)CCl: 16.3
C=NC(=O)Cc1ccc(Cl)cc1: 10.8
N#C[C@@](O)(Cl)Cc1ccccc1: 7.9
N#C[C@@H](O)Cc1ccc(Cl)cc1: 6.9
C[C@@](O)(C#N)c1ccc(Cl)cc1: 5.4
N#Cc1ccc([C@@H](O)CCl)cc1: 2.5
CC(=O)/N=C/c1ccc(Cl)cc1: 1.5
N#Cc1ccc(C[C@@H](O)Cl)cc1: 0.0

**C14H28NO3PS**

CP(C)[C@@H]1CCCC[C@@H](NS(=O)(=O)[C@@H]2CCCOC2)C1: 3.3
CP(C)[C@@H]1CCCC[C@H](NS(=O)(=O)[C@@H]2CCCOC2)C1: 1.4
CP(C)[C@@H]1CCCC[C@H](NS(=O)(=O)[C@H]2CCCOC2)C1: 0.3
CP(C)[C@@H]1CCCC[C@@H](NS(=O)(=O)[C@H]2CCCOC2)C1: 0.0

**C13H13N7OS**

CN/C(=N\c1n[nH]nc1C)c1cccc(Oc2cnns2)c1: 0.7
CN/C(=N/c1n[nH]nc1C)c1cccc(Oc2cnns2)c1: 0.0

**C14H20N2O5S3**

O=S(=O)(N[C@@H]1CS[C@@H]2CSCO[C@@H]2c2conc21)[C@H]1CCCCO1: 3.3
O=S(=O)(N[C@@H]1CS[C@@H]2CSCO[C@H]2c2conc21)[C@H]1CCCCO1: 1.5
O=S(=O)(N[C@@H]1CS[C@H]2CSCO[C@@H]2c2conc21)[C@@H]1CCCCO1: 0.0